Tautomers (calculated, gas phase, 298.15 K, ±0.02 eV):

tautomer A: tautomer B; ΔH (A to B) (eV); ΔG (A to B) (eV)
COC(O)=COC(=O)NCBr: COC(=O)COC(=O)NCBr; -1.189; -1.189
COC(O)=COC(O)=NCBr: COC(=O)COC(=O)NCBr; -2.019; -2.007
COC(=O)COC(O)=NCBr: COC(=O)COC(=O)NCBr; -0.794; -0.809
COC(O)=COC(O)=NCC#N: COC(=O)COC(=O)NCC#N; -1.990; -1.988
COC(=O)COC(O)=NCC#N: COC(=O)COC(=O)NCC#N; -0.752; -0.761
COC(O)=COC(=O)NCC#N: COC(=O)COC(=O)NCC#N; -1.219; -1.216
COC(=O)COC(O)=NCC(=O)O: COC(=O)COC(=O)NCC(=O)O; -0.834; -0.878
COC(=O)COC(=O)NC=C(O)O: COC(=O)COC(=O)NCC(=O)O; -1.142; -1.090
COC(O)=COC(=O)NCC(=O)O: COC(=O)COC(=O)NCC(=O)O; -1.234; -1.205
COC(O)=COC(O)=NCC(=O)O: COC(=O)COC(=O)NCC(=O)O; -1.942; -1.954